# Geometry, computed (isolated molecules, Å, at the energy minimum)

## C[C@H]1CO[C@@](NS(=O)(=O)c2ccccc2)(OC(F)(F)F)CC[C@@H]1F, C14H17F4NO4S

41
C14H17F4NO4S
C 0.506 0.196 3.609
O 1.482 -0.235 0.707
C -2.414 0.458 -2.543
C -0.878 0.444 -4.873
C 1.807 -0.417 3.122
C -2.041 -0.317 -4.792
C -0.801 0.239 1.457
C 0.198 0.089 0.324
O -1.857 2.348 -0.406
H -2.352 -0.914 -5.638
H -1.691 0.708 1.051
H -0.159 -0.600 3.964
H -2.999 0.486 -1.636
H 0.826 -1.869 1.823
H -1.059 1.540 3.146
H 2.510 0.404 2.954
C 2.373 -1.370 4.167
C -1.245 1.205 -2.631
C -0.474 1.213 -3.790
S -0.726 2.174 -1.256
H 2.460 -0.872 5.129
O -0.378 -0.972 -0.502
F 1.148 -2.572 -0.777
H 1.312 1.368 -0.836
C -0.239 1.061 2.613
O 0.020 3.278 -1.758
F 1.247 -0.843 -2.046
H 0.415 1.825 -3.840
H 2.555 -1.694 1.570
F -0.378 -2.241 -2.249
C 0.406 -1.632 -1.372
H -0.290 0.442 -5.779
C -2.809 -0.306 -3.633
H 1.721 -2.237 4.292
F 0.803 0.981 4.724
H 3.359 -1.729 3.874
H 0.410 1.853 2.240
C 1.644 -1.146 1.799
N 0.393 1.306 -0.419
H -1.086 -0.760 1.789
H -3.716 -0.891 -3.577

Rotational constants (GHz): 0.418, 0.161, 0.133

## NC(=O)c1cccc(OCc2ccncc2)c1, C13H12N2O2

29
C13H12N2O2
H -3.163 -1.520 -0.055
H 2.329 1.812 2.831
H -0.725 -2.815 -1.735
H -1.940 1.889 2.419
H 0.028 -2.209 -4.013
C -0.931 -1.829 -2.129
N -0.696 -0.287 -3.957
C -1.341 0.617 -3.215
O -2.131 -0.095 0.880
C -1.605 -0.881 -1.369
O 2.770 -1.506 0.743
C 1.471 0.317 1.539
H -1.488 1.587 -3.672
C 0.193 1.982 2.707
C -1.811 0.374 -1.931
H 4.719 -0.021 0.896
C -0.926 0.352 1.334
H 0.145 2.829 3.376
C -0.977 1.461 2.181
H 0.388 -1.078 0.361
H -1.549 -2.036 0.442
C 0.296 -0.224 1.014
C -2.120 -1.212 0.007
H 3.826 1.385 1.310
N 3.885 0.384 1.284
C 2.747 -0.357 1.144
H -2.318 1.150 -1.375
C 1.426 1.416 2.389
C -0.503 -1.487 -3.407

Rotational constants (GHz): 0.675, 0.333, 0.265

## COCC(=O)CCC(=O)CC(=O)O, C8H12O5

25
C8H12O5
H -0.134 1.415 -0.796
H 0.575 -1.149 2.857
C -1.248 -0.139 -4.279
H 2.969 0.365 2.036
C -0.686 0.902 1.237
C 2.221 -0.106 3.701
O -0.334 -1.519 0.088
H -0.257 -0.387 -4.668
C 0.859 -0.104 3.021
O 1.672 0.818 0.967
H -1.927 -0.970 -4.488
C 0.716 0.562 1.677
H 0.130 0.296 3.724
C -0.845 0.781 -0.265
H -1.392 0.259 1.761
H -1.834 1.094 -0.599
O -1.192 0.133 -2.894
O 3.283 0.121 2.929
H -1.613 0.757 -4.769
H -1.366 -1.843 -2.286
O 2.319 -0.336 4.874
H 0.289 -1.263 -2.512
C -0.713 -0.971 -2.174
C -0.614 -0.643 -0.702
H -0.878 1.928 1.560

Rotational constants (GHz): 2.324, 0.291, 0.289

## CC(C)(C)[C@H]1C[C@H]2CC[C@@](N)(CN)C[C@H]21, C13H26N2

41
C13H26N2
H 2.526 -0.201 1.862
H 1.125 -0.128 -2.484
H 1.401 3.104 0.619
H 1.787 -0.976 -0.334
H -2.463 0.181 -1.377
H -0.496 -0.253 5.260
H -0.142 -2.747 -1.469
C -0.367 -2.342 -2.457
C 0.546 1.613 1.929
H 0.535 -2.418 -3.067
H 0.270 2.174 -2.214
H 2.272 1.324 -1.048
C 1.514 2.037 0.828
H 2.016 -0.214 3.416
C -0.837 -0.892 -2.358
C 0.962 -0.262 -0.369
H -0.199 -0.375 -4.372
H -1.867 -0.946 -4.267
H -1.456 0.683 -3.723
H -0.346 1.221 4.606
N 1.785 -0.513 2.475
H -1.136 -2.968 -2.912
H -0.465 1.959 1.691
C -2.150 -0.845 -1.577
C -0.484 -0.281 3.213
H -2.085 -1.378 -0.632
H -0.966 -0.071 0.590
C 0.007 -0.519 0.795
H -0.757 1.647 -0.865
N -0.060 0.257 4.507
H 0.841 2.086 2.868
H -1.485 0.051 2.914
C 0.163 1.443 -1.414
H -2.936 -1.319 -2.168
H -0.500 -1.368 3.291
C 1.358 1.240 -0.455
H -0.147 -1.593 0.923
C -1.105 -0.350 -3.764
C 0.301 -0.057 -1.764
H 2.536 1.911 1.196
C 0.503 0.085 2.107

Rotational constants (GHz): 1.104, 0.355, 0.318

## CC(C)(C)[C@H]1C[C@H]2CC[C@@](N)(CN)C[C@@H]21, C13H26N2

41
C13H26N2
H 3.871 -0.036 1.721
C -2.399 -0.184 -0.474
C -1.720 0.905 1.820
C 2.613 -0.285 -0.031
N -1.900 0.844 -2.662
H 1.383 0.054 3.007
C 0.997 0.356 2.036
H -2.475 0.118 -3.072
C -2.378 1.101 -1.310
H 1.715 -0.921 -1.902
H 1.921 1.472 -1.119
H -3.393 -1.965 -0.670
C -0.051 -0.136 0.253
H -1.998 1.670 -3.235
H 2.455 -2.234 -0.978
H 3.670 1.282 -1.068
C -0.479 0.055 1.704
C 3.821 -0.659 0.826
N -3.411 -1.048 -1.099
C -1.052 -0.934 -0.544
H -3.034 -0.761 1.492
H -4.337 -0.668 -0.935
C -2.789 0.176 0.983
H -1.180 -1.922 -0.088
H 4.749 -0.524 0.268
C 1.347 -0.519 0.789
H 2.813 1.849 0.362
H -0.779 -1.072 -1.588
H -1.728 1.841 -0.845
H -2.074 1.016 2.847
H 3.473 -1.085 -1.854
H 1.238 1.404 1.854
H 3.764 -1.702 1.143
H -3.714 0.761 0.948
H 1.330 -1.570 1.101
H -1.533 1.909 1.430
H -0.702 -0.938 2.111
C 2.560 -1.185 -1.265
C 2.754 1.166 -0.486
H -3.398 1.510 -1.278
H 0.049 0.859 -0.193

Rotational constants (GHz): 0.979, 0.384, 0.329